Reaction enthalpies from bond strengths, calculated (gas phase, 298.15 K, bond dissociation enthalpies in kJ/mol, ±2 kJ/mol)

CC(=O)c1c[nH]c(N)n1 + ammonia (N) -> methylamine (CN) + Nc1nc(C=O)c[nH]1
Broken: C-C in CC(=O)c1c[nH]c(N)n1 365, N-H in ammonia (N) 449
Formed: C-N in methylamine (CN) 352, C-H in Nc1nc(C=O)c[nH]1 384
ΔH = 814 - 736 = 78 kJ/mol